Calculated positions (Å), molecules relaxed and distorted. Atoms in the order of the SMILES, hydrogens last

# C=C(C)/C=C\c1cccs1

Relaxed:
C1: at (0.273, 1.583, -1.750)
C2: at (-0.408, 0.438, -1.843)
C3: at (-1.810, 0.374, -2.377)
C4: at (0.197, -0.857, -1.479)
C5: at (0.637, -1.253, -0.273)
C6: at (0.598, -0.588, 1.019)
C7: at (1.018, -1.187, 2.185)
C8: at (0.824, -0.387, 3.339)
C9: at (0.254, 0.816, 3.035)
S10: at (-0.036, 0.984, 1.355)
H11: at (-0.176, 2.524, -2.038)
H12: at (1.290, 1.602, -1.382)
H13: at (-1.863, -0.304, -3.230)
H14: at (-2.490, -0.013, -1.617)
H15: at (-2.157, 1.357, -2.691)
H16: at (0.258, -1.584, -2.283)
H17: at (1.056, -2.252, -0.211)
H18: at (1.442, -2.180, 2.199)
H19: at (1.092, -0.688, 4.339)
H20: at (-0.001, 1.619, 3.705)

0.323 eV higher:
C1: at (0.273, 1.583, -1.750)
C2: at (-0.408, 0.438, -1.843)
C3: at (-1.810, 0.374, -2.377)
C4: at (0.191, -0.784, -1.399)
C5: at (0.637, -1.253, -0.273)
C6: at (0.598, -0.588, 1.019)
C7: at (1.018, -1.187, 2.185)
C8: at (0.824, -0.387, 3.339)
C9: at (0.254, 0.816, 3.035)
S10: at (-0.036, 0.984, 1.355)
H11: at (-0.176, 2.524, -2.038)
H12: at (1.290, 1.602, -1.382)
H13: at (-1.863, -0.304, -3.230)
H14: at (-2.490, -0.013, -1.617)
H15: at (-2.157, 1.357, -2.691)
H16: at (0.258, -1.584, -2.283)
H17: at (1.056, -2.252, -0.211)
H18: at (1.442, -2.180, 2.199)
H19: at (1.092, -0.688, 4.339)
H20: at (-0.001, 1.619, 3.705)

# CCC=C=CCC(N)=O

Relaxed:
C1: at (-0.244, 1.806, -1.386)
C2: at (-0.995, 0.831, -2.275)
C3: at (-1.337, -0.472, -1.601)
C4: at (-1.093, -0.749, -0.345)
C5: at (-0.848, -1.031, 0.910)
C6: at (0.433, -1.665, 1.390)
C7: at (1.147, -0.710, 2.329)
N8: at (2.083, 0.086, 1.741)
O9: at (0.892, -0.654, 3.515)
H10: at (0.707, 1.383, -1.062)
H11: at (-0.037, 2.734, -1.918)
H12: at (-0.818, 2.044, -0.492)
H13: at (-0.409, 0.613, -3.171)
H14: at (-1.922, 1.288, -2.629)
H15: at (-1.833, -1.225, -2.205)
H16: at (-1.583, -0.788, 1.669)
H17: at (0.214, -2.565, 1.960)
H18: at (1.060, -1.926, 0.539)
H19: at (2.450, 0.845, 2.287)
H20: at (2.130, 0.156, 0.742)

0.986 eV higher:
C1: at (-0.244, 1.806, -1.386)
C2: at (-0.995, 0.831, -2.275)
C3: at (-1.337, -0.472, -1.601)
C4: at (-1.093, -0.749, -0.345)
C5: at (-0.848, -1.031, 0.910)
C6: at (0.477, -1.485, 1.275)
C7: at (1.147, -0.710, 2.329)
N8: at (2.083, 0.086, 1.741)
O9: at (0.892, -0.654, 3.515)
H10: at (0.707, 1.383, -1.062)
H11: at (-0.037, 2.734, -1.918)
H12: at (-0.818, 2.044, -0.492)
H13: at (-0.409, 0.613, -3.171)
H14: at (-1.922, 1.288, -2.629)
H15: at (-1.833, -1.225, -2.205)
H16: at (-1.583, -0.788, 1.669)
H17: at (0.214, -2.565, 1.960)
H18: at (1.060, -1.926, 0.539)
H19: at (2.450, 0.845, 2.287)
H20: at (2.130, 0.156, 0.742)

# CCCC(=O)/N=C/C=O

3.490 eV higher:
C1: at (0.932, -1.009, 2.183)
C2: at (1.645, 0.272, 1.441)
C3: at (1.231, 0.356, 0.015)
C4: at (-0.330, 0.826, -0.200)
O5: at (-0.864, 1.345, 0.709)
N6: at (-0.581, 0.685, -1.475)
C7: at (-1.582, 0.108, -1.632)
C8: at (-2.296, 0.111, -2.991)
O9: at (-3.329, -0.632, -3.194)
H10: at (-0.316, -0.962, 2.163)
H11: at (1.173, -1.946, 1.599)
H12: at (1.185, -1.091, 3.152)
H13: at (1.500, 1.158, 2.099)
H14: at (2.638, -0.077, 1.394)
H15: at (1.818, 0.969, -0.359)
H16: at (1.376, -0.545, -0.520)
H17: at (-2.278, -0.445, -0.970)
H18: at (-1.693, 0.746, -3.707)

Relaxed:
C1: at (0.889, -0.999, 2.174)
C2: at (1.608, 0.169, 1.515)
C3: at (1.204, 0.352, 0.060)
C4: at (-0.208, 0.849, -0.103)
O5: at (-0.877, 1.340, 0.771)
N6: at (-0.678, 0.774, -1.443)
C7: at (-1.745, 0.116, -1.651)
C8: at (-2.278, 0.054, -3.039)
O9: at (-3.262, -0.585, -3.321)
H10: at (-0.189, -0.846, 2.169)
H11: at (1.106, -1.931, 1.651)
H12: at (1.203, -1.118, 3.210)
H13: at (1.397, 1.090, 2.058)
H14: at (2.686, 0.011, 1.556)
H15: at (1.841, 1.080, -0.447)
H16: at (1.307, -0.578, -0.505)
H17: at (-2.300, -0.410, -0.873)
H18: at (-1.705, 0.631, -3.780)

# O=C(Cc1ccncc1)OC(=O)Cc1cccs1

Relaxed:
O1: at (-1.732, 1.530, -1.608)
C2: at (-1.905, 0.931, -0.584)
C3: at (-1.751, 1.499, 0.803)
C4: at (-0.447, 1.064, 1.428)
C5: at (0.629, 1.940, 1.512)
C6: at (1.808, 1.506, 2.105)
N7: at (1.982, 0.279, 2.601)
C8: at (0.946, -0.558, 2.504)
C9: at (-0.274, -0.219, 1.936)
O10: at (-2.311, -0.369, -0.519)
C11: at (-2.324, -1.176, -1.664)
O12: at (-3.256, -1.898, -1.821)
C13: at (-1.096, -1.132, -2.542)
C14: at (0.193, -1.156, -1.782)
C15: at (1.097, -0.142, -1.626)
C16: at (2.218, -0.517, -0.835)
C17: at (2.141, -1.809, -0.404)
S18: at (0.714, -2.575, -0.957)
H19: at (-1.785, 2.581, 0.715)
H20: at (-2.586, 1.157, 1.410)
H21: at (0.553, 2.950, 1.132)
H22: at (2.653, 2.177, 2.188)
H23: at (1.100, -1.551, 2.905)
H24: at (-1.073, -0.947, 1.890)
H25: at (-1.185, -1.980, -3.217)
H26: at (-1.140, -0.217, -3.130)
H27: at (0.955, 0.836, -2.062)
H28: at (3.036, 0.142, -0.590)
H29: at (2.841, -2.347, 0.212)

1.789 eV higher:
O1: at (-1.718, 1.466, -1.567)
C2: at (-1.956, 0.980, -0.554)
C3: at (-1.794, 1.499, 0.760)
C4: at (-0.517, 1.124, 1.469)
C5: at (0.616, 1.924, 1.453)
C6: at (1.807, 1.490, 2.097)
N7: at (1.950, 0.247, 2.652)
C8: at (0.978, -0.532, 2.548)
C9: at (-0.230, -0.213, 1.922)
O10: at (-2.256, -0.317, -0.522)
C11: at (-2.320, -1.159, -1.647)
O12: at (-3.282, -1.850, -1.890)
C13: at (-1.091, -1.096, -2.595)
C14: at (0.230, -1.174, -1.789)
C15: at (1.076, -0.152, -1.589)
C16: at (2.231, -0.558, -0.891)
C17: at (2.099, -1.760, -0.354)
S18: at (0.651, -2.633, -0.878)
H19: at (-1.741, 2.615, 0.805)
H20: at (-2.606, 1.144, 1.395)
H21: at (0.555, 2.952, 1.057)
H22: at (2.674, 2.242, 2.105)
H23: at (1.116, -1.614, 2.894)
H24: at (-1.035, -0.972, 1.886)
H25: at (-1.218, -2.041, -3.215)
H26: at (-1.173, -0.227, -3.117)
H27: at (1.010, 0.775, -2.124)
H28: at (3.090, 0.128, -0.567)
H29: at (2.847, -2.320, 0.177)